Enthalpies of isomers (calculated, isolated molecules, 298.15 K)

C7H12O2 (±0.19 kcal/mol):

isomer: enthalpy above the lowest of these (kcal/mol)
COC/C=C(\C)[C@H]1CO1: 0.0
COC/C=C(/C)[C@H]1CO1: 0.5

C15H18F2N2OSSi (±0.3 kcal/mol):

C#CC(F)(F)[C@H]1c2c(cccc2[Si](C)(C)C)N[C@@]1(S)/C=N/O: 0.0
C#CC(F)(F)[C@H]1c2c(cccc2[Si](C)(C)C)N[C@@]1(S)/C=N\O: 0.8
C#CC(F)(F)[C@H]1c2c(cccc2[Si](C)(C)C)N[C@]1(S)/C=N/O: 1.5
C#CC(F)(F)[C@H]1c2c(cccc2[Si](C)(C)C)N[C@]1(S)/C=N\O: 2.8

C10H17ClO (±0.2 kcal/mol):

CO[C@H]1C[C@H]2CC[C@H](Cl)C[C@@H]2C1: 0.0
CO[C@H]1C[C@@H]2CC[C@@H](Cl)C[C@H]2C1: 0.1
CO[C@H]1C[C@H]2CC[C@@H](Cl)C[C@@H]2C1: 0.4
CO[C@H]1C[C@@H]2CC[C@H](Cl)C[C@@H]2C1: 0.7

C15H18BNO3S2 (±0.3 kcal/mol):

C#Cc1ccccc1B(O)OCS[C@H]1CSC[C@H]2NCO[C@H]21: 0.0
C#Cc1ccccc1B(O)OCS[C@H]1CSC[C@H]2NCO[C@@H]21: 3.2
C#Cc1ccccc1B(O)OCS[C@H]1CSC[C@@H]2NCO[C@@H]21: 3.3
C#Cc1ccccc1B(O)OCS[C@H]1CSC[C@@H]2NCO[C@H]21: 6.2

C8H8F3NO (±0.6 kcal/mol):

FC(F)(F)c1occ2c1CCCN2: 0.0
Cc1c(NO)cccc1C(F)(F)F: 13.2

C4H7BrS (±0.16 kcal/mol):

CSC/C=C\Br: 0.0
CSC/C=C/Br: 0.8

C8H12O2 (±0.2 kcal/mol):

COC(=O)[C@H]1C[C@@H]1C1CC1: 0.0
COC(=O)[C@H]1C[C@H]1C1CC1: 1.2

C5H15O5PSi (±0.5 kcal/mol):

C[Si](C)(C)[C@H](CO)OP(=O)(O)O: 0.0
C[Si](C)(C)[C@H](O)COP(=O)(O)O: 0.4